# Calculated tautomers (isolated molecules, 298.15 K, ±1.7 to 4 kJ/mol)

tautomer A                              tautomer B                       ΔH (A to B) (kJ/mol)  ΔG (A to B) (kJ/mol)  B at equilibrium (%)
CC(C)(C)C1=C(O)OC(C(C)(C)C)C1           CC(C)(C)C1CC(C(C)(C)C)C(=O)O1    -104.8                -102.4                >99
C=CC=C(O)OCSC                           C=CCC(=O)OCSC                    -83.9                 -84.3                 >99
C=C(O)c1cccc(S(=O)(=O)NCS)c1            CC(=O)c1cccc(S(=O)(=O)NCS)c1     -51.5                 -51.7                 >99
OB(O)OC(c1ccccn1)c1nn[nH]n1             OB(O)OC(c1ccccn1)c1nnn[nH]1      -16.8                 -16.2                 >99
FC(F)(F)C1=CC=CC(=Cc2ccccc2)N1          FC(F)(F)c1cccc(Cc2ccccc2)n1      -76.4                 -75.3                 >99
CC(C)c1nc(=Nc2nnoc2Cl)cc2cc[nH]nc1-2    CC(C)c1nc(Nc2nnoc2Cl)cc2ccnnc12  -57.7                 -58.6                 >99
CC(C)=c1[nH]c(=Nc2nnoc2Cl)cc2c1=NNC=C2  CC(C)c1nc(Nc2nnoc2Cl)cc2ccnnc12  -53.5                 -52.2                 >99
CC(C)C1=NC(=Nc2nnoc2Cl)Cc2ccnnc21       CC(C)c1nc(Nc2nnoc2Cl)cc2ccnnc12  -56.3                 -57.7                 >99
CC(C)c1[nH]c(=Nc2nnoc2Cl)cc2ccnnc12     CC(C)c1nc(Nc2nnoc2Cl)cc2ccnnc12  -37.3                 -39.4                 >99